Reaction enthalpies from bond strengths (computed, gas phase, 298.15 K, bond dissociation enthalpies in kcal/mol, machine-learned potential, ±0.5 kcal/mol):

C=CN1CCC(OC)CC1 + BrBr → COC1CCN(Br)CC1 + C=CBr
Broken: N-C in C=CN1CCC(OC)CC1 96.9, Br-Br in BrBr 46.0
Formed: N-Br in COC1CCN(Br)CC1 48.8, C-Br in C=CBr 79.8
ΔH = 142.9 - 128.6 = 14.3 kcal/mol

Sc1cc(Br)[nH]n1 + CCl → CBr + Sc1cc(Cl)[nH]n1
Broken: Br-C in Sc1cc(Br)[nH]n1 85.7, C-Cl in CCl 83.6
Formed: Br-C in CBr 70.2, C-Cl in Sc1cc(Cl)[nH]n1 100.4
ΔH = 169.3 - 170.6 = -1.3 kcal/mol

CC(=O)OCC=NO + S → O=C(CS)OCC=NO + [H][H]
Broken: C-H in CC(=O)OCC=NO 98.6, S-H in S 90.9
Formed: C-S in O=C(CS)OCC=NO 69.0, H-H in [H][H] 104.1
ΔH = 189.5 - 173.1 = 16.4 kcal/mol

O=C(CC(=O)c1ccccc1)Oc1ccccc1 + Cl → Clc1ccccc1 + O=C(O)CC(=O)c1ccccc1
Broken: C-O in O=C(CC(=O)c1ccccc1)Oc1ccccc1 102.0, Cl-H in Cl 103.0
Formed: C-Cl in Clc1ccccc1 96.9, O-H in O=C(O)CC(=O)c1ccccc1 110.8
ΔH = 205.0 - 207.7 = -2.7 kcal/mol

COC(=O)OCC(=O)O + S → O=C(O)CS + COC(=O)O
Broken: C-O in COC(=O)OCC(=O)O 82.9, S-H in S 90.9
Formed: C-S in O=C(O)CS 68.7, O-H in COC(=O)O 110.2
ΔH = 173.8 - 178.9 = -5.1 kcal/mol